Bonds broken and formed (computed, gas phase, 298.15 K, bond dissociation enthalpies in kJ/mol, ±1.8 kJ/mol)

O=CC1C2CC12 + methane (C) → CC1C2C(C=O)C12 + hydrogen ([H][H])
Broken: C-H in O=CC1C2CC12 419.5, C-H in methane (C) 438.0
Formed: C-C in CC1C2C(C=O)C12 377.7, H-H in hydrogen ([H][H]) 435.4
ΔH = 857.5 - 813.1 = 44.4 kJ/mol